Conformers, computed (isolated molecules, atoms numbered as in the SMILES, hydrogens last, ±0.004 eV)

N#C[C@@]1(S(N)(=O)=O)CCNC1:

| conformer | shape | relative energy (eV) |
| --- | --- | --- |
| 1 | C2-C3-S4-N5 -63°; C3-S4-N5-H12 -124° | 0.000 |
| 2 | C2-C3-S4-N5 55°; C3-S4-N5-H12 126° | 0.001 |
| 3 | C2-C3-S4-N5 55°; C3-S4-N5-H12 -101° | 0.036 |
| 4 | C2-C3-S4-N5 59°; C3-S4-N5-H12 -107° | 0.089 |
| 5 | C2-C3-S4-N5 177°; C3-S4-N5-H12 -118° | 0.090 |

CC[C@@H]1CC(=O)N(Cc2ccccc2)C1:

| conformer | shape | relative energy (eV) |
| --- | --- | --- |
| 1 | C1-C2-C3-C4 -66°; C5-N7-C8-C9 -95°; N7-C8-C9-C10 -111° | 0.000 |
| 2 | C1-C2-C3-C4 179°; C5-N7-C8-C9 -96°; N7-C8-C9-C10 72° | 0.000 |
| 3 | C1-C2-C3-C4 -65°; C5-N7-C8-C9 -92°; N7-C8-C9-C10 73° | 0.001 |
| 4 | C1-C2-C3-C4 179°; C5-N7-C8-C9 -92°; N7-C8-C9-C10 74° | 0.001 |
| 5 | C1-C2-C3-C4 -71°; C5-N7-C8-C9 93°; N7-C8-C9-C10 106° | 0.023 |

C=C[C@@H](O/C=C/C(F)F)SC:

| conformer | shape | relative energy (eV) |
| --- | --- | --- |
| 1 | C1-C2-C3-O4 -6°; C2-C3-O4-C5 -160°; C3-O4-C5-C6 -4°; C5-C6-C7-F8 121°; C2-C3-S10-C11 -60° | 0.000 |
| 2 | C1-C2-C3-O4 -10°; C2-C3-O4-C5 -83°; C3-O4-C5-C6 8°; C5-C6-C7-F8 121°; C2-C3-S10-C11 167° | 0.042 |
| 3 | C1-C2-C3-O4 -7°; C2-C3-O4-C5 -171°; C3-O4-C5-C6 180°; C5-C6-C7-F8 -3°; C2-C3-S10-C11 -64° | 0.042 |
| 4 | C1-C2-C3-O4 6°; C2-C3-O4-C5 69°; C3-O4-C5-C6 180°; C5-C6-C7-F8 120°; C2-C3-S10-C11 172° | 0.083 |
| 5 | C1-C2-C3-O4 117°; C2-C3-O4-C5 64°; C3-O4-C5-C6 -170°; C5-C6-C7-F8 1°; C2-C3-S10-C11 179° | 0.115 |

CCC(=O)NCCl:

| conformer | shape | relative energy (eV) |
| --- | --- | --- |
| 1 | C1-C2-C3-O4 37°; C2-C3-N5-C6 175°; C3-N5-C6-Cl7 -88° | 0.000 |
| 2 | C1-C2-C3-O4 0°; C2-C3-N5-C6 15°; C3-N5-C6-Cl7 76° | 0.046 |
| 3 | C1-C2-C3-O4 95°; C2-C3-N5-C6 -16°; C3-N5-C6-Cl7 -77° | 0.094 |
| 4 | C1-C2-C3-O4 -1°; C2-C3-N5-C6 -178°; C3-N5-C6-Cl7 -176° | 0.126 |
| 5 | C1-C2-C3-O4 0°; C2-C3-N5-C6 -1°; C3-N5-C6-Cl7 -179° | 0.274 |

FC(F)(F)O[C@@H]1CN=NN1:

| conformer | shape | relative energy (eV) |
| --- | --- | --- |
| 1 | F1-C2-O5-C6 -56°; C2-O5-C6-C7 -163° | 0.000 |
| 2 | F1-C2-O5-C6 -64°; C2-O5-C6-C7 -102° | 0.033 |
| 3 | F1-C2-O5-C6 -172°; C2-O5-C6-C7 66° | 0.146 |

NCc1nnc(N)o1:

| conformer | shape | relative energy (eV) |
| --- | --- | --- |
| 1 | H9-N1-C2-C3 -59°; N1-C2-C3-N4 0°; N5-C6-N7-H13 -17° | 0.000 |
| 2 | H9-N1-C2-C3 60°; N1-C2-C3-N4 111°; N5-C6-N7-H13 148° | 0.011 |
| 3 | H9-N1-C2-C3 171°; N1-C2-C3-N4 108°; N5-C6-N7-H13 -149° | 0.045 |